Electron affinities of radicals (computed, isolated molecules, 298.15 K, machine-learned potential, ±0.5 kcal/mol)

radical	anion	electron affinity (kcal/mol)
CSC1=C[N]C(N(C)C)=N1	CSc1c[n-]c(N(C)C)n1	43.8
CSC1=C[N]C(CN)=N1	CSc1c[n-]c(CN)n1	58.0
CSC1=C[N]C(CO)=N1	CSc1c[n-]c(CO)n1	61.8
CSc1c[nH]c(C[O])n1	CSc1c[nH]c(C[O-])n1	62.4
CSC1=C[N]C(Cl)=N1	CSc1c[n-]c(Cl)n1	63.5